Molecules relaxed and distorted, calculated positions (Å). Atoms in the order of the SMILES, hydrogens last

CS(=O)(=O)N(C#N)C(=O)O

1.376 eV higher:
{"atoms": ["C", "S", "O", "O", "N", "C", "N", "C", "O", "O", "H", "H", "H", "H"],
 "positions": [[0.146, 1.973, -0.06], [-0.558, 0.615, 0.954], [-2.05, 0.841, 0.957], [0.165, 0.55, 2.166], [-0.375, -0.692, 0.036], [-1.393, -1.395, -0.502], [-2.293, -1.883, -0.972], [0.945, -1.209, -0.343], [1.932, -0.511, 0.064], [1.011, -2.456, -0.811], [-0.493, 2.046, -1.042], [1.171, 1.794, -0.128], [-0.085, 2.877, 0.575], [1.902, -2.639, -0.954]]}

Relaxed:
{"atoms": ["C", "S", "O", "O", "N", "C", "N", "C", "O", "O", "H", "H", "H", "H"],
 "positions": [[0.082, 1.974, -0.036], [-0.61, 0.699, 0.95], [-2.024, 0.803, 0.963], [0.151, 0.538, 2.131], [-0.324, -0.699, -0.029], [-1.391, -1.378, -0.503], [-2.305, -1.95, -0.925], [0.986, -1.155, -0.244], [1.955, -0.503, 0.015], [0.972, -2.374, -0.78], [-0.46, 2.013, -0.976], [1.138, 1.764, -0.172], [-0.065, 2.89, 0.531], [1.894, -2.623, -0.924]]}

C#C[C@@H]1C=C(c2ccc(C#N)cc2)C1

Relaxed:
{"atoms": ["C", "C", "C", "C", "C", "C", "C", "C", "C", "C", "N", "C", "C", "C", "H", "H", "H", "H", "H", "H", "H", "H", "H"],
 "positions": [[4.08, 2.824, 0.542], [3.207, 2.384, -0.162], [2.14, 1.843, -0.991], [0.73, 1.937, -0.436], [0.545, 0.605, -0.408], [-0.555, -0.272, -0.035], [-1.765, 0.249, 0.439], [-2.807, -0.592, 0.788], [-2.651, -1.977, 0.666], [-3.731, -2.849, 1.025], [-4.605, -3.552, 1.315], [-1.45, -2.509, 0.196], [-0.411, -1.657, -0.149], [1.931, 0.287, -0.928], [4.853, 3.215, 1.157], [2.234, 2.212, -2.012], [0.124, 2.793, -0.17], [-1.885, 1.319, 0.532], [-3.741, -0.19, 1.153], [-1.339, -3.579, 0.107], [0.521, -2.067, -0.511], [1.979, -0.213, -1.895], [2.594, -0.209, -0.222]]}

0.330 eV higher:
{"atoms": ["C", "C", "C", "C", "C", "C", "C", "C", "C", "C", "N", "C", "C", "C", "H", "H", "H", "H", "H", "H", "H", "H", "H"],
 "positions": [[4.07, 2.838, 0.505], [3.176, 2.399, -0.145], [2.153, 1.828, -0.973], [0.722, 1.956, -0.448], [0.543, 0.596, -0.419], [-0.562, -0.275, -0.034], [-1.74, 0.241, 0.418], [-2.818, -0.583, 0.789], [-2.631, -1.982, 0.663], [-3.757, -2.831, 1.028], [-4.633, -3.573, 1.332], [-1.464, -2.487, 0.176], [-0.424, -1.657, -0.159], [1.939, 0.311, -0.911], [4.834, 3.21, 1.157], [2.236, 2.215, -2.035], [0.103, 2.799, -0.137], [-1.902, 1.339, 0.524], [-3.771, -0.177, 1.169], [-1.309, -3.571, 0.1], [0.504, -2.092, -0.501], [1.997, -0.181, -1.91], [2.586, -0.233, -0.247]]}